# Enthalpies of isomers of C7H10O3 (calculated, gas phase, 298.15 K, ±1.9 kJ/mol)

isomer: enthalpy above the lowest of these (kJ/mol)
- CC(=O)/C=C(\O)CC(C)=O: 0.0
- C=CCC/C(O)=C/C(=O)O: 2.0
- O/C(=C\[C@@H]1CO1)C[C@@H]1CO1: 279.4